Bond lengths and angles, computed (gas phase, atoms numbered as in the SMILES, hydrogens last):

**N[C@@H]1O[C@@H]2[C@H](CO)C[C@@H]2CS1**

{"bond": "N1-C2", "length_angstrom": 1.416}
{"bond": "C2-O3", "length_angstrom": 1.420}
{"bond": "O3-C4", "length_angstrom": 1.423}
{"bond": "C4-C5", "length_angstrom": 1.545}
{"bond": "C5-C6", "length_angstrom": 1.517}
{"bond": "C6-O7", "length_angstrom": 1.416}
{"bond": "C5-C8", "length_angstrom": 1.551}
{"bond": "C8-C9", "length_angstrom": 1.551}
{"bond": "C9-C10", "length_angstrom": 1.514}
{"bond": "C10-S11", "length_angstrom": 1.814}
{"bond": "S11-C2", "length_angstrom": 1.838}
{"bond": "C9-C4", "length_angstrom": 1.548}
{"bond": "N1-H12", "length_angstrom": 1.011}
{"bond": "N1-H13", "length_angstrom": 1.010}
{"bond": "C2-H14", "length_angstrom": 1.093}
{"bond": "C4-H15", "length_angstrom": 1.094}
{"bond": "C5-H16", "length_angstrom": 1.091}
{"bond": "C6-H17", "length_angstrom": 1.090}
{"bond": "C6-H18", "length_angstrom": 1.094}
{"bond": "O7-H19", "length_angstrom": 0.963}
{"bond": "C8-H20", "length_angstrom": 1.089}
{"bond": "C8-H21", "length_angstrom": 1.087}
{"bond": "C9-H22", "length_angstrom": 1.089}
{"bond": "C10-H23", "length_angstrom": 1.089}
{"bond": "C10-H24", "length_angstrom": 1.088}

{"angle": "N1-C2-O3", "value_degrees": 112.5}
{"angle": "N1-C2-S11", "value_degrees": 107.6}
{"angle": "O3-C2-S11", "value_degrees": 110.8}
{"angle": "C2-O3-C4", "value_degrees": 110.9}
{"angle": "O3-C4-C5", "value_degrees": 113.6}
{"angle": "O3-C4-C9", "value_degrees": 113.9}
{"angle": "C5-C4-C9", "value_degrees": 90.6}
{"angle": "C4-C5-C6", "value_degrees": 116.8}
{"angle": "C4-C5-C8", "value_degrees": 89.6}
{"angle": "C6-C5-C8", "value_degrees": 116.5}
{"angle": "C5-C6-O7", "value_degrees": 113.6}
{"angle": "C5-C8-C9", "value_degrees": 90.2}
{"angle": "C8-C9-C10", "value_degrees": 115.3}
{"angle": "C8-C9-C4", "value_degrees": 89.5}

**N[C@@H]1O[C@H]2[C@@H](CO)C[C@@H]2CS1**

{"bond": "N1-C2", "length_angstrom": 1.445}
{"bond": "C2-O3", "length_angstrom": 1.413}
{"bond": "O3-C4", "length_angstrom": 1.416}
{"bond": "C4-C5", "length_angstrom": 1.533}
{"bond": "C5-C6", "length_angstrom": 1.515}
{"bond": "C6-O7", "length_angstrom": 1.416}
{"bond": "C5-C8", "length_angstrom": 1.566}
{"bond": "C8-C9", "length_angstrom": 1.551}
{"bond": "C9-C10", "length_angstrom": 1.506}
{"bond": "C10-S11", "length_angstrom": 1.833}
{"bond": "S11-C2", "length_angstrom": 1.842}
{"bond": "C9-C4", "length_angstrom": 1.514}
{"bond": "N1-H12", "length_angstrom": 1.010}
{"bond": "N1-H13", "length_angstrom": 1.013}
{"bond": "C2-H14", "length_angstrom": 1.091}
{"bond": "C4-H15", "length_angstrom": 1.092}
{"bond": "C5-H16", "length_angstrom": 1.088}
{"bond": "C6-H17", "length_angstrom": 1.094}
{"bond": "C6-H18", "length_angstrom": 1.089}
{"bond": "O7-H19", "length_angstrom": 0.962}
{"bond": "C8-H20", "length_angstrom": 1.088}
{"bond": "C8-H21", "length_angstrom": 1.089}
{"bond": "C9-H22", "length_angstrom": 1.090}
{"bond": "C10-H23", "length_angstrom": 1.089}
{"bond": "C10-H24", "length_angstrom": 1.089}

{"angle": "N1-C2-O3", "value_degrees": 109.0}
{"angle": "N1-C2-S11", "value_degrees": 109.5}
{"angle": "O3-C2-S11", "value_degrees": 116.0}
{"angle": "C2-O3-C4", "value_degrees": 109.3}
{"angle": "O3-C4-C5", "value_degrees": 122.6}
{"angle": "O3-C4-C9", "value_degrees": 115.2}
{"angle": "C5-C4-C9", "value_degrees": 89.9}
{"angle": "C4-C5-C6", "value_degrees": 114.1}
{"angle": "C4-C5-C8", "value_degrees": 85.1}
{"angle": "C6-C5-C8", "value_degrees": 113.9}
{"angle": "C5-C6-O7", "value_degrees": 111.3}
{"angle": "C5-C8-C9", "value_degrees": 87.4}
{"angle": "C8-C9-C10", "value_degrees": 130.5}
{"angle": "C8-C9-C4", "value_degrees": 86.3}

**N[C@@H]1OC[C@@H](NO)[C@@H]2NCC[C@@H]21**

{"bond": "N1-C2", "length_angstrom": 1.428}
{"bond": "C2-O3", "length_angstrom": 1.431}
{"bond": "O3-C4", "length_angstrom": 1.415}
{"bond": "C4-C5", "length_angstrom": 1.522}
{"bond": "C5-N6", "length_angstrom": 1.458}
{"bond": "N6-O7", "length_angstrom": 1.440}
{"bond": "C5-C8", "length_angstrom": 1.530}
{"bond": "C8-N9", "length_angstrom": 1.455}
{"bond": "N9-C10", "length_angstrom": 1.475}
{"bond": "C10-C11", "length_angstrom": 1.542}
{"bond": "C11-C12", "length_angstrom": 1.535}
{"bond": "C12-C2", "length_angstrom": 1.520}
{"bond": "C12-C8", "length_angstrom": 1.527}
{"bond": "N1-H13", "length_angstrom": 1.011}
{"bond": "N1-H14", "length_angstrom": 1.012}
{"bond": "C2-H15", "length_angstrom": 1.097}
{"bond": "C4-H16", "length_angstrom": 1.086}
{"bond": "C4-H17", "length_angstrom": 1.101}
{"bond": "C5-H18", "length_angstrom": 1.092}
{"bond": "N6-H19", "length_angstrom": 1.017}
{"bond": "O7-H20", "length_angstrom": 0.959}
{"bond": "C8-H21", "length_angstrom": 1.096}
{"bond": "N9-H22", "length_angstrom": 1.011}
{"bond": "C10-H23", "length_angstrom": 1.094}
{"bond": "C10-H24", "length_angstrom": 1.089}
{"bond": "C11-H25", "length_angstrom": 1.091}
{"bond": "C11-H26", "length_angstrom": 1.087}
{"bond": "C12-H27", "length_angstrom": 1.090}

{"angle": "N1-C2-O3", "value_degrees": 110.3}
{"angle": "N1-C2-C12", "value_degrees": 110.9}
{"angle": "O3-C2-C12", "value_degrees": 111.1}
{"angle": "C2-O3-C4", "value_degrees": 111.3}
{"angle": "O3-C4-C5", "value_degrees": 110.1}
{"angle": "C4-C5-N6", "value_degrees": 114.4}
{"angle": "C4-C5-C8", "value_degrees": 110.1}
{"angle": "N6-C5-C8", "value_degrees": 107.2}
{"angle": "C5-N6-O7", "value_degrees": 108.2}
{"angle": "C5-C8-N9", "value_degrees": 114.5}
{"angle": "C5-C8-C12", "value_degrees": 111.1}
{"angle": "N9-C8-C12", "value_degrees": 102.0}
{"angle": "C8-N9-C10", "value_degrees": 107.2}
{"angle": "N9-C10-C11", "value_degrees": 105.2}

**N[C@@H]1OC[C@@H](NO)[C@@H]2NCC[C@H]21**

{"bond": "N1-C2", "length_angstrom": 1.426}
{"bond": "C2-O3", "length_angstrom": 1.438}
{"bond": "O3-C4", "length_angstrom": 1.418}
{"bond": "C4-C5", "length_angstrom": 1.530}
{"bond": "C5-N6", "length_angstrom": 1.455}
{"bond": "N6-O7", "length_angstrom": 1.440}
{"bond": "C5-C8", "length_angstrom": 1.505}
{"bond": "C8-N9", "length_angstrom": 1.460}
{"bond": "N9-C10", "length_angstrom": 1.484}
{"bond": "C10-C11", "length_angstrom": 1.559}
{"bond": "C11-C12", "length_angstrom": 1.524}
{"bond": "C12-C2", "length_angstrom": 1.510}
{"bond": "C12-C8", "length_angstrom": 1.523}
{"bond": "N1-H13", "length_angstrom": 1.012}
{"bond": "N1-H14", "length_angstrom": 1.011}
{"bond": "C2-H15", "length_angstrom": 1.098}
{"bond": "C4-H16", "length_angstrom": 1.087}
{"bond": "C4-H17", "length_angstrom": 1.097}
{"bond": "C5-H18", "length_angstrom": 1.098}
{"bond": "N6-H19", "length_angstrom": 1.015}
{"bond": "O7-H20", "length_angstrom": 0.959}
{"bond": "C8-H21", "length_angstrom": 1.098}
{"bond": "N9-H22", "length_angstrom": 1.015}
{"bond": "C10-H23", "length_angstrom": 1.089}
{"bond": "C10-H24", "length_angstrom": 1.088}
{"bond": "C11-H25", "length_angstrom": 1.091}
{"bond": "C11-H26", "length_angstrom": 1.087}
{"bond": "C12-H27", "length_angstrom": 1.097}

{"angle": "N1-C2-O3", "value_degrees": 110.0}
{"angle": "N1-C2-C12", "value_degrees": 112.3}
{"angle": "O3-C2-C12", "value_degrees": 107.5}
{"angle": "C2-O3-C4", "value_degrees": 113.5}
{"angle": "O3-C4-C5", "value_degrees": 112.5}
{"angle": "C4-C5-N6", "value_degrees": 110.0}
{"angle": "C4-C5-C8", "value_degrees": 106.5}
{"angle": "N6-C5-C8", "value_degrees": 109.5}
{"angle": "C5-N6-O7", "value_degrees": 107.3}
{"angle": "C5-C8-N9", "value_degrees": 117.5}
{"angle": "C5-C8-C12", "value_degrees": 111.0}
{"angle": "N9-C8-C12", "value_degrees": 105.0}
{"angle": "C8-N9-C10", "value_degrees": 103.1}
{"angle": "N9-C10-C11", "value_degrees": 107.9}

**N[C@@H]1OC[C@@H](NO)[C@H]2NCC[C@H]21**

{"bond": "N1-C2", "length_angstrom": 1.429}
{"bond": "C2-O3", "length_angstrom": 1.428}
{"bond": "O3-C4", "length_angstrom": 1.414}
{"bond": "C4-C5", "length_angstrom": 1.520}
{"bond": "C5-N6", "length_angstrom": 1.458}
{"bond": "N6-O7", "length_angstrom": 1.445}
{"bond": "C5-C8", "length_angstrom": 1.530}
{"bond": "C8-N9", "length_angstrom": 1.472}
{"bond": "N9-C10", "length_angstrom": 1.478}
{"bond": "C10-C11", "length_angstrom": 1.532}
{"bond": "C11-C12", "length_angstrom": 1.527}
{"bond": "C12-C2", "length_angstrom": 1.524}
{"bond": "C12-C8", "length_angstrom": 1.531}
{"bond": "N1-H13", "length_angstrom": 1.011}
{"bond": "N1-H14", "length_angstrom": 1.012}
{"bond": "C2-H15", "length_angstrom": 1.097}
{"bond": "C4-H16", "length_angstrom": 1.087}
{"bond": "C4-H17", "length_angstrom": 1.098}
{"bond": "C5-H18", "length_angstrom": 1.091}
{"bond": "N6-H19", "length_angstrom": 1.017}
{"bond": "O7-H20", "length_angstrom": 0.959}
{"bond": "C8-H21", "length_angstrom": 1.094}
{"bond": "N9-H22", "length_angstrom": 1.009}
{"bond": "C10-H23", "length_angstrom": 1.091}
{"bond": "C10-H24", "length_angstrom": 1.090}
{"bond": "C11-H25", "length_angstrom": 1.088}
{"bond": "C11-H26", "length_angstrom": 1.091}
{"bond": "C12-H27", "length_angstrom": 1.092}

{"angle": "N1-C2-O3", "value_degrees": 110.2}
{"angle": "N1-C2-C12", "value_degrees": 110.2}
{"angle": "O3-C2-C12", "value_degrees": 110.4}
{"angle": "C2-O3-C4", "value_degrees": 111.1}
{"angle": "O3-C4-C5", "value_degrees": 110.6}
{"angle": "C4-C5-N6", "value_degrees": 106.8}
{"angle": "C4-C5-C8", "value_degrees": 111.1}
{"angle": "N6-C5-C8", "value_degrees": 113.2}
{"angle": "C5-N6-O7", "value_degrees": 107.6}
{"angle": "C5-C8-N9", "value_degrees": 111.0}
{"angle": "C5-C8-C12", "value_degrees": 114.0}
{"angle": "N9-C8-C12", "value_degrees": 103.9}
{"angle": "C8-N9-C10", "value_degrees": 108.9}
{"angle": "N9-C10-C11", "value_degrees": 105.8}

**N[C@@H]1OC[C@H](NO)[C@@H]2NCC[C@@H]21**

{"bond": "N1-C2", "length_angstrom": 1.427}
{"bond": "C2-O3", "length_angstrom": 1.429}
{"bond": "O3-C4", "length_angstrom": 1.412}
{"bond": "C4-C5", "length_angstrom": 1.519}
{"bond": "C5-N6", "length_angstrom": 1.464}
{"bond": "N6-O7", "length_angstrom": 1.444}
{"bond": "C5-C8", "length_angstrom": 1.539}
{"bond": "C8-N9", "length_angstrom": 1.477}
{"bond": "N9-C10", "length_angstrom": 1.487}
{"bond": "C10-C11", "length_angstrom": 1.533}
{"bond": "C11-C12", "length_angstrom": 1.527}
{"bond": "C12-C2", "length_angstrom": 1.520}
{"bond": "C12-C8", "length_angstrom": 1.538}
{"bond": "N1-H13", "length_angstrom": 1.011}
{"bond": "N1-H14", "length_angstrom": 1.012}
{"bond": "C2-H15", "length_angstrom": 1.098}
{"bond": "C4-H16", "length_angstrom": 1.090}
{"bond": "C4-H17", "length_angstrom": 1.098}
{"bond": "C5-H18", "length_angstrom": 1.097}
{"bond": "N6-H19", "length_angstrom": 1.014}
{"bond": "O7-H20", "length_angstrom": 0.973}
{"bond": "C8-H21", "length_angstrom": 1.092}
{"bond": "N9-H22", "length_angstrom": 1.009}
{"bond": "C10-H23", "length_angstrom": 1.090}
{"bond": "C10-H24", "length_angstrom": 1.088}
{"bond": "C11-H25", "length_angstrom": 1.089}
{"bond": "C11-H26", "length_angstrom": 1.088}
{"bond": "C12-H27", "length_angstrom": 1.093}

{"angle": "N1-C2-O3", "value_degrees": 110.5}
{"angle": "N1-C2-C12", "value_degrees": 111.1}
{"angle": "O3-C2-C12", "value_degrees": 110.4}
{"angle": "C2-O3-C4", "value_degrees": 110.8}
{"angle": "O3-C4-C5", "value_degrees": 112.9}
{"angle": "C4-C5-N6", "value_degrees": 110.7}
{"angle": "C4-C5-C8", "value_degrees": 110.4}
{"angle": "N6-C5-C8", "value_degrees": 109.6}
{"angle": "C5-N6-O7", "value_degrees": 107.5}
{"angle": "C5-C8-N9", "value_degrees": 110.8}
{"angle": "C5-C8-C12", "value_degrees": 113.4}
{"angle": "N9-C8-C12", "value_degrees": 104.8}
{"angle": "C8-N9-C10", "value_degrees": 108.4}
{"angle": "N9-C10-C11", "value_degrees": 106.9}